Calculated positions (Å), relaxed positions (Å), forces (kJ/mol/Å, ±0.9) and work on the way back, half of force times distance (kJ/mol), distorted molecules. Atoms in the order of the SMILES, hydrogens last

C=CC/C=C\CP(=O)(OC)OC

| atom | x (Å) | y (Å) | z (Å) | x0 (Å) | y0 (Å) | z0 (Å) | Fx (kJ/mol/Å) | Fy (kJ/mol/Å) | Fz (kJ/mol/Å) | work (kJ/mol) |
| --- | --- | --- | --- | --- | --- | --- | --- | --- | --- | --- |
| C1 | 0.511 | -2.299 | -2.084 | 0.511 | -2.299 | -2.084 | -0.1 | 0.0 | 0.3 | 0.0 |
| C2 | 0.504 | -1.175 | -2.798 | 0.504 | -1.175 | -2.798 | 1.5 | 2.2 | -0.3 | 0.0 |
| C3 | 1.064 | 0.132 | -2.305 | 1.064 | 0.132 | -2.305 | -0.8 | -1.7 | -3.5 | 0.0 |
| C4 | -0.038 | 1.128 | -2.090 | -0.038 | 1.128 | -2.090 | 19.0 | -4.2 | 25.8 | 0.0 |
| C5 | -0.279 | 1.820 | -0.973 | -0.279 | 1.820 | -0.973 | 4.3 | 80.7 | 101.9 | 0.0 |
| C6 | 0.523 | 1.891 | 0.357 | 0.545 | 1.783 | 0.286 | 191.9 | -721.3 | -498.2 | 58.7 |
| P7 | 0.161 | 0.369 | 1.323 | 0.161 | 0.369 | 1.323 | -3.3 | 100.2 | 5.2 | 0.0 |
| O8 | 0.780 | -0.897 | 0.926 | 0.780 | -0.897 | 0.926 | 2.7 | 20.3 | -16.4 | 0.0 |
| O9 | 0.566 | 0.921 | 2.747 | 0.566 | 0.921 | 2.747 | 1.3 | -16.0 | 19.6 | 0.0 |
| C10 | 0.530 | 0.010 | 3.854 | 0.530 | 0.010 | 3.854 | 2.3 | 4.3 | 2.8 | 0.0 |
| O11 | -1.421 | 0.294 | 1.424 | -1.421 | 0.294 | 1.424 | -3.0 | -8.8 | -3.5 | 0.0 |
| C12 | -2.130 | -0.680 | 0.641 | -2.130 | -0.680 | 0.641 | 0.8 | -3.1 | 0.6 | 0.0 |
| H13 | 0.087 | -3.211 | -2.481 | 0.087 | -3.211 | -2.481 | 0.0 | -0.4 | -0.6 | 0.0 |
| H14 | 0.927 | -2.318 | -1.087 | 0.927 | -2.318 | -1.087 | 0.1 | -0.8 | 1.0 | 0.0 |
| H15 | 0.056 | -1.167 | -3.786 | 0.056 | -1.167 | -3.786 | 0.0 | 0.3 | -0.3 | 0.0 |
| H16 | 1.758 | 0.527 | -3.053 | 1.758 | 0.527 | -3.053 | 1.8 | -0.1 | -1.1 | 0.0 |
| H17 | 1.618 | -0.041 | -1.385 | 1.618 | -0.041 | -1.385 | 1.4 | 0.1 | 2.8 | 0.0 |
| H18 | -0.716 | 1.273 | -2.926 | -0.716 | 1.273 | -2.926 | -3.2 | -2.0 | 7.4 | 0.0 |
| H19 | -1.144 | 2.470 | -0.951 | -1.144 | 2.470 | -0.951 | -9.6 | -1.6 | -16.6 | 0.0 |
| H20 | 0.370 | 2.681 | 0.878 | 0.370 | 2.681 | 0.878 | -96.9 | 496.0 | 313.0 | 0.0 |
| H21 | 1.613 | 1.728 | 0.075 | 1.613 | 1.728 | 0.075 | -105.8 | 58.3 | 59.6 | 0.0 |
| H22 | -0.501 | -0.249 | 4.087 | -0.501 | -0.249 | 4.087 | -1.2 | -0.7 | 0.8 | 0.0 |
| H23 | 1.096 | -0.888 | 3.620 | 1.096 | -0.888 | 3.620 | 0.6 | -0.7 | 0.3 | 0.0 |
| H24 | 0.979 | 0.529 | 4.694 | 0.979 | 0.529 | 4.694 | -0.8 | -1.7 | -0.7 | 0.0 |
| H25 | -3.139 | -0.712 | 1.037 | -3.139 | -0.712 | 1.037 | -1.1 | -0.6 | 0.4 | 0.0 |
| H26 | -2.146 | -0.380 | -0.404 | -2.146 | -0.380 | -0.404 | -0.4 | 0.3 | 0.4 | 0.0 |
| H27 | -1.651 | -1.652 | 0.732 | -1.651 | -1.652 | 0.732 | -1.7 | 1.3 | -0.8 | 0.0 |

Sum of the work: 58.7 kJ/mol. Energy above the relaxed shape: 53.0 kJ/mol

NCC#CCCc1ccccc1

| atom | x (Å) | y (Å) | z (Å) | x0 (Å) | y0 (Å) | z0 (Å) | Fx (kJ/mol/Å) | Fy (kJ/mol/Å) | Fz (kJ/mol/Å) | work (kJ/mol) |
| --- | --- | --- | --- | --- | --- | --- | --- | --- | --- | --- |
| N1 | 2.285 | 2.470 | -0.276 | 2.354 | 2.416 | -0.237 | 1235.5 | 631.0 | 931.9 | 43.8 |
| C2 | 1.808 | 2.725 | 1.092 | 1.736 | 2.703 | 1.058 | -265.8 | 185.8 | -216.9 | 11.2 |
| C3 | 0.982 | 1.615 | 1.592 | 0.898 | 1.616 | 1.585 | -341.0 | -466.2 | 156.6 | 13.5 |
| C4 | 0.281 | 0.567 | 1.891 | 0.226 | 0.675 | 1.933 | 455.1 | 767.4 | -148.5 | 25.8 |
| C5 | -0.697 | -0.365 | 2.224 | -0.616 | -0.472 | 2.265 | 474.4 | -494.2 | 18.0 | 46.0 |
| C6 | -1.616 | -0.682 | 1.209 | -1.717 | -0.701 | 1.215 | -740.0 | -222.5 | -327.6 | 38.5 |
| C7 | -1.244 | -0.954 | -0.320 | -1.153 | -0.954 | -0.155 | 174.8 | -211.3 | 579.8 | 55.8 |
| C8 | -1.072 | 0.100 | -1.076 | -1.030 | 0.081 | -1.081 | 300.1 | -413.7 | -653.1 | 11.9 |
| C9 | -0.453 | -0.094 | -2.397 | -0.461 | -0.145 | -2.330 | -18.7 | -499.9 | 268.4 | 21.8 |
| C10 | 0.012 | -1.464 | -2.787 | -0.005 | -1.414 | -2.670 | -340.4 | 451.2 | 576.2 | 47.9 |
| C11 | -0.125 | -2.456 | -1.780 | -0.127 | -2.455 | -1.756 | 225.1 | -103.9 | -543.7 | -6.8 |
| C12 | -0.575 | -2.175 | -0.591 | -0.697 | -2.224 | -0.510 | -271.8 | -114.3 | 347.6 | 33.5 |
| H13 | 1.692 | 2.135 | -0.721 | 1.632 | 2.138 | -0.891 | -1264.5 | -605.8 | -900.6 | 113.6 |
| H14 | 2.881 | 1.702 | -0.167 | 2.955 | 1.608 | -0.142 | 168.0 | -110.8 | -11.7 | 11.3 |
| H15 | 2.543 | 3.027 | 1.796 | 2.526 | 2.935 | 1.770 | 90.1 | 7.2 | 22.5 | -1.4 |
| H16 | 1.200 | 3.691 | 0.810 | 1.134 | 3.606 | 0.958 | 41.7 | -162.2 | 157.0 | 17.1 |
| H17 | -1.087 | -0.399 | 3.174 | -1.075 | -0.323 | 3.244 | -98.6 | 75.2 | 208.4 | 9.6 |
| H18 | 0.011 | -1.433 | 2.312 | 0.007 | -1.365 | 2.336 | -149.6 | 220.5 | -10.4 | 7.7 |
| H19 | -2.494 | 0.055 | 1.157 | -2.367 | 0.174 | 1.190 | 135.8 | -22.9 | 2.4 | 7.3 |
| H20 | -2.316 | -1.595 | 1.596 | -2.320 | -1.553 | 1.531 | 181.7 | 148.5 | -87.7 | 5.6 |
| H21 | -1.349 | 0.971 | -0.823 | -1.380 | 1.070 | -0.817 | -207.1 | 608.7 | 176.5 | 33.9 |
| H22 | -0.462 | 0.698 | -3.025 | -0.378 | 0.667 | -3.040 | 41.1 | 215.6 | -202.2 | -0.1 |
| H23 | 0.475 | -1.543 | -3.650 | 0.434 | -1.593 | -3.641 | 186.3 | -87.4 | -394.6 | -3.4 |
| H24 | 0.165 | -3.472 | -2.124 | 0.217 | -3.447 | -2.015 | -0.3 | 64.6 | 79.0 | 5.1 |
| H25 | -0.629 | -3.071 | 0.094 | -0.792 | -3.039 | 0.197 | -12.1 | 139.4 | -27.4 | 1.8 |

Sum of the work: 550.9 kJ/mol. Energy above the relaxed shape: 538.3 kJ/mol

NC(=O)C[C@H](Cl)c1ccc(C(F)(F)F)cc1

| atom | x (Å) | y (Å) | z (Å) | x0 (Å) | y0 (Å) | z0 (Å) | Fx (kJ/mol/Å) | Fy (kJ/mol/Å) | Fz (kJ/mol/Å) | work (kJ/mol) |
| --- | --- | --- | --- | --- | --- | --- | --- | --- | --- | --- |
| N1 | 1.086 | -1.306 | 2.886 | 1.095 | -1.319 | 2.868 | 62.4 | -5.0 | -145.0 | 1.6 |
| C2 | 1.404 | -1.784 | 1.611 | 1.399 | -1.786 | 1.634 | -98.2 | -38.4 | 186.4 | 2.4 |
| O3 | 0.972 | -2.853 | 1.209 | 0.956 | -2.832 | 1.198 | 22.3 | 51.6 | -3.5 | 0.4 |
| C4 | 2.337 | -0.932 | 0.818 | 2.363 | -0.934 | 0.828 | 156.1 | -28.9 | 28.2 | 2.2 |
| C5 | 1.914 | -0.870 | -0.609 | 1.906 | -0.871 | -0.623 | -67.5 | -23.6 | -81.8 | 0.9 |
| Cl6 | 3.185 | -0.128 | -1.604 | 3.199 | -0.099 | -1.598 | 29.5 | 10.2 | -9.4 | 0.3 |
| C7 | 0.616 | -0.120 | -0.772 | 0.600 | -0.137 | -0.770 | -178.8 | -113.5 | 7.8 | 2.4 |
| C8 | -0.613 | -0.885 | -0.895 | -0.576 | -0.868 | -0.912 | 189.1 | 314.3 | -3.7 | 6.2 |
| C9 | -1.826 | -0.206 | -0.979 | -1.804 | -0.221 | -0.975 | 75.4 | -237.1 | 16.6 | 2.6 |
| C10 | -1.856 | 1.132 | -0.902 | -1.857 | 1.164 | -0.896 | 86.4 | 321.1 | 44.0 | 5.2 |
| C11 | -3.151 | 1.845 | -0.910 | -3.183 | 1.864 | -0.917 | -157.8 | 109.6 | -23.2 | 3.6 |
| F12 | -4.051 | 1.157 | -1.647 | -4.093 | 1.192 | -1.629 | 13.7 | 39.2 | 45.0 | 0.8 |
| F13 | -3.694 | 2.036 | 0.327 | -3.685 | 2.004 | 0.320 | 44.1 | -53.0 | -67.8 | 1.3 |
| F14 | -3.103 | 3.110 | -1.433 | -3.094 | 3.091 | -1.439 | 32.6 | -108.7 | 18.4 | 1.1 |
| C15 | -0.692 | 1.931 | -0.756 | -0.688 | 1.906 | -0.754 | 46.3 | -571.1 | -20.8 | 7.2 |
| C16 | 0.547 | 1.264 | -0.682 | 0.535 | 1.255 | -0.690 | -106.7 | 26.7 | -16.3 | 0.6 |
| H17 | 0.444 | -1.841 | 3.450 | 0.456 | -1.848 | 3.433 | 16.5 | 21.2 | -8.0 | 0.1 |
| H18 | 1.408 | -0.384 | 3.155 | 1.400 | -0.419 | 3.181 | -33.4 | -48.6 | 8.7 | 1.1 |
| H19 | 3.355 | -1.374 | 0.887 | 3.343 | -1.409 | 0.877 | -60.9 | -4.2 | -10.2 | 0.5 |
| H20 | 2.475 | 0.056 | 1.212 | 2.454 | 0.074 | 1.234 | -26.7 | 59.0 | 31.6 | 1.2 |
| H21 | 1.790 | -1.890 | -0.974 | 1.805 | -1.882 | -1.005 | 1.8 | 13.4 | -3.2 | 0.1 |
| H22 | -0.514 | -1.910 | -0.982 | -0.529 | -1.947 | -0.959 | -13.2 | -184.4 | -2.9 | 3.5 |
| H23 | -2.717 | -0.791 | -1.065 | -2.714 | -0.792 | -1.092 | -43.4 | -4.5 | -11.5 | 0.1 |
| H24 | -0.736 | 2.913 | -0.717 | -0.734 | 2.984 | -0.704 | -31.9 | 428.1 | 18.3 | 15.3 |
| H25 | 1.445 | 1.836 | -0.588 | 1.446 | 1.830 | -0.604 | 42.2 | 26.4 | 2.4 | -0.1 |

Sum of the work: 60.7 kJ/mol. Energy above the relaxed shape: 58.9 kJ/mol